Conformers of CO[C@H]1CCN(C(=O)Oc2ccccc2N)CS1 (computed, isolated molecules, atoms numbered as in the SMILES, hydrogens last, from a machine-learned potential, ±0.1 kcal/mol):

conformer,shape,ΔE (kcal/mol)
1,C1-O2-C3-C4 167°; C5-N6-C7-O8 16°; N6-C7-O9-C10 176°; C7-O9-C10-C11 75°; C14-C15-N16-H31 -161°,0.00
2,C1-O2-C3-C4 167°; C5-N6-C7-O8 13°; N6-C7-O9-C10 179°; C7-O9-C10-C11 -83°; C14-C15-N16-H31 -158°,1.70
3,C1-O2-C3-C4 168°; C5-N6-C7-O8 -166°; N6-C7-O9-C10 179°; C7-O9-C10-C11 63°; C14-C15-N16-H31 -30°,1.96